Tautomeric equilibria, computed (gas phase, 298.15 K, from a machine-learned potential, ±0.02 eV):

| tautomer A | tautomer B | ΔH (A to B) (eV) | ΔG (A to B) (eV) |
| --- | --- | --- | --- |
| CC(=O)OCOC(=O)C(N)C(C)C | CC(=O)OCOC(O)=C(N)C(C)C | 1.038 | 1.058 |
| CC(=O)OCOC(=O)C(N)C(C)C | C=C(O)OCOC(O)C(=N)C(C)C | 1.989 | 2.039 |
| CC(=O)OCOC(=O)C(N)C(C)C | C=C(O)OCOC(O)C(N)=C(C)C | 1.952 | 1.957 |
| CC(=O)OCOC(=O)C(N)C(C)C | C=C(O)OCOC(O)=C(N)C(C)C | 2.000 | 2.080 |
| CSC(C=O)Cc1ccco1 | CSC(=CO)Cc1ccco1 | 0.163 | 0.179 |
| O=C(C=CBr)Cc1ccc(F)cc1 | OC(C=CBr)=Cc1ccc(F)cc1 | 0.204 | 0.228 |
| O=CC=CC=CCC(=O)O | O=CCC=CC=CC(=O)O | 0.101 | 0.093 |
| O=CC=CC=CCC(=O)O | O=CC=CC=CC=C(O)O | 0.807 | 0.795 |
| O=CC=CC=CCC(=O)O | O=C(O)C=CC=CC=CO | 0.168 | 0.186 |
| CN(CC#N)C(=O)CC(=O)O | CN(CC#N)C(=O)C=C(O)O | 0.283 | 0.313 |
| CN(CC#N)C(=O)CC(=O)O | CN(CC#N)C(O)=CC(=O)O | 0.204 | 0.249 |
| CN(C)C1COC(C(=O)O)C1 | CN(C)C1COC(=C(O)O)C1 | 1.073 | 1.014 |